Acidities (calculated, gas phase, 298.15 K, ±2 kJ/mol)

**N#CCCO[SiH3]**

ion formed: atom, deprotonation enthalpy (kJ/mol)
- N#C[CH-]CO[SiH3]: C, 1516.0

**CC(C)(CCN)C1CC1**

- CC(C)(CC[NH-])C1CC1: N, 1648.7

**O=C(NCC(F)(F)F)OCC(F)(F)F**

- O=C([N-]CC(F)(F)F)OCC(F)(F)F: N, 1424.2

**CSN1CCOC([N+](=O)[O-])C1**

- CSN1CCO[C-]([N+](=O)[O-])C1: C, 1490.9